Bond dissociation enthalpies, computed (gas phase, 298.15 K, from a machine-learned potential, ±0.03 eV)

CN(CCc1ccccc1)C(=O)CS:

bond	radicals formed	bond dissociation enthalpy (eV)
C-H	CN(CCc1[c]cccc1)C(=O)CS + [H]	4.903
C-H	CN(CCc1cc[c]cc1)C(=O)CS + [H]	4.892
C-H	CN(CCc1c[c]ccc1)C(=O)CS + [H]	4.882
C-C	[CH2]CN(C)C(=O)CS + [c]1ccccc1	4.555
C-H	CN([CH]Cc1ccccc1)C(=O)CS + [H]	4.143
C-H	[CH2]N(CCc1ccccc1)C(=O)CS + [H]	4.018
C-N	C[N]CCc1ccccc1 + O=[C]CS	4.013
C-N	C[N]C(=O)CS + [CH2]Cc1ccccc1	3.995
C-H	CN(C[CH]c1ccccc1)C(=O)CS + [H]	3.889
C-N	[CH3] + O=C(CS)[N]CCc1ccccc1	3.861
S-H	CN(CCc1ccccc1)C(=O)C[S] + [H]	3.810
C-H	CN(CCc1ccccc1)C(=O)[CH]S + [H]	3.726
C-C	CN([C]=O)CCc1ccccc1 + [CH2]S	3.431
C-C	[CH2]N(C)C(=O)CS + [CH2]c1ccccc1	3.125
C-S	[CH2]C(=O)N(C)CCc1ccccc1 + [SH]	3.089

CN(CCc1ccccc1)C(=O)C[N+](=O)[O-]:

bond	radicals formed	bond dissociation enthalpy (eV)
C-H	CN(CCc1cc[c]cc1)C(=O)C[N+](=O)[O-] + [H]	4.896
C-H	CN(CCc1c[c]ccc1)C(=O)C[N+](=O)[O-] + [H]	4.894
C-H	CN(CCc1[c]cccc1)C(=O)C[N+](=O)[O-] + [H]	4.885
C-C	[CH2]CN(C)C(=O)C[N+](=O)[O-] + [c]1ccccc1	4.566
C-H	CN(CCc1ccccc1)C(=O)[CH][N+](=O)[O-] + [H]	4.210
C-H	CN([CH]Cc1ccccc1)C(=O)C[N+](=O)[O-] + [H]	4.130
C-N	C[N]CCc1ccccc1 + O=[C]C[N+](=O)[O-]	4.108
C-H	[CH2]N(CCc1ccccc1)C(=O)C[N+](=O)[O-] + [H]	4.071
C-N	C[N]C(=O)C[N+](=O)[O-] + [CH2]Cc1ccccc1	4.064
C-N	[CH3] + O=C(C[N+](=O)[O-])[N]CCc1ccccc1	3.934
C-H	CN(C[CH]c1ccccc1)C(=O)C[N+](=O)[O-] + [H]	3.928
C-C	CN([C]=O)CCc1ccccc1 + [CH2][N+](=O)[O-]	3.595
C-C	[CH2]N(C)C(=O)C[N+](=O)[O-] + [CH2]c1ccccc1	3.173
C-N	[CH2]C(=O)N(C)CCc1ccccc1 + O=[N+][O-]	2.384